Calculated forces (±0.00018 hartree/bohr), one bond to hydrogen stretched or pressed. Atoms in the order of the SMILES, hydrogens last

molecule                      bond     relaxed length (bohr)  length (bohr)  force on H, away from its neighbour (hartree/bohr)  energy above the relaxed shape (hartree)
CS/C=C/[C@H](O)c1cccs1        O6–H18   1.812                  2.174          -0.1013                                             0.0228
COO[C@H]1CCC[C@@H]1OC         C1–H12   2.060                  1.895          0.0720                                              0.0054
O=C(O)Cc1ccc([C@H]2CO2)[nH]1  C10–H20  2.044                  2.453          -0.0787                                             0.0197
O[C@H]1C[C@@H]1CCl            C5–H12   2.054                  2.465          -0.0767                                             0.0193